Calculated bond lengths and angles (isolated molecules, atoms numbered as in the SMILES, hydrogens last)

NS(=O)(=O)[C@@H]1CC[C@H](B(O)O)CN1:

bond: length (Å)
N1-S2: 1.641
S2=O3: 1.433
S2=O4: 1.429
S2-C5: 1.782
C5-C6: 1.526
C6-C7: 1.528
C7-C8: 1.537
C8-B9: 1.580
B9-O10: 1.366
B9-O11: 1.368
C8-C12: 1.531
C12-N13: 1.465
N13-C5: 1.452

angle: value (degrees)
N1-S2-O3: 111.1
N1-S2-O4: 106.1
N1-S2-C5: 101.8
O3-S2-O4: 120.3
O3-S2-C5: 106.5
O4-S2-C5: 109.6
S2-C5-C6: 110.2
S2-C5-N13: 106.9
C6-C5-N13: 114.9
C5-C6-C7: 108.7
C6-C7-C8: 110.7
C7-C8-B9: 111.5
C7-C8-C12: 109.3
B9-C8-C12: 112.9

NS(=O)(=O)[C@@H]1CC[C@H](B(O)O)S1:

bond: length (Å)
N1-S2: 1.627
S2=O3: 1.434
S2=O4: 1.426
S2-C5: 1.798
C5-C6: 1.526
C6-C7: 1.527
C7-C8: 1.542
C8-B9: 1.588
B9-O10: 1.362
B9-O11: 1.354
C8-S12: 1.844
S12-C5: 1.800

angle: value (degrees)
N1-S2-O3: 106.2
N1-S2-O4: 107.1
N1-S2-C5: 106.6
O3-S2-O4: 120.7
O3-S2-C5: 108.2
O4-S2-C5: 107.4
S2-C5-C6: 111.6
S2-C5-S12: 111.5
C6-C5-S12: 106.3
C5-C6-C7: 107.2
C6-C7-C8: 109.1
C7-C8-B9: 113.5
C7-C8-S12: 106.6
B9-C8-S12: 109.1

NS(=O)(=O)[C@@H]1CC[C@H](C(F)(F)F)C1:

bond: length (Å)
N1-S2: 1.647
S2=O3: 1.431
S2=O4: 1.429
S2-C5: 1.775
C5-C6: 1.547
C6-C7: 1.527
C7-C8: 1.526
C8-C9: 1.503
C9-F10: 1.338
C9-F11: 1.341
C9-F12: 1.339
C8-C13: 1.532
C13-C5: 1.540

angle: value (degrees)
N1-S2-O3: 107.6
N1-S2-O4: 107.9
N1-S2-C5: 102.9
O3-S2-O4: 121.3
O3-S2-C5: 108.0
O4-S2-C5: 107.6
S2-C5-C6: 109.3
S2-C5-C13: 112.2
C6-C5-C13: 106.6
C5-C6-C7: 104.7
C6-C7-C8: 102.4
C7-C8-C9: 114.2
C7-C8-C13: 103.5
C9-C8-C13: 113.0

NS(=O)(=O)[C@@H]1CC[C@H](/C=N/O)C1:

bond: length (Å)
N1-S2: 1.648
S2=O3: 1.429
S2=O4: 1.431
S2-C5: 1.774
C5-C6: 1.541
C6-C7: 1.526
C7-C8: 1.531
C8-C9: 1.487
C9=N10: 1.273
N10-O11: 1.403
C8-C12: 1.537
C12-C5: 1.546

angle: value (degrees)
N1-S2-O3: 107.9
N1-S2-O4: 107.4
N1-S2-C5: 103.0
O3-S2-O4: 121.2
O3-S2-C5: 107.7
O4-S2-C5: 108.2
S2-C5-C6: 112.1
S2-C5-C12: 109.0
C6-C5-C12: 106.3
C5-C6-C7: 104.5
C6-C7-C8: 102.9
C7-C8-C9: 113.9
C7-C8-C12: 102.7
C9-C8-C12: 112.6